## Heats of reaction, computed (isolated molecules, 298.15 K, from a machine-learned potential, ±0.6 kcal/mol)

reaction: type | ΔH (kcal/mol) | Gibbs energy of reaction (kcal/mol)
O=COCCC1CO1 + chlorine, ClCl ⇌ O=COC(Cl)CC1CO1 + hydrogen chloride, Cl: chlorination of a saturated carbon | -29.8 | -29.1
O=COCCC1CO1 + water, O ⇌ O=COCCC(O)CO: opening of the epoxide with water | -22.6 | -12.1